## Computed conformers of CCO[C@H](N)[C@H]1C[C@@H](C)[C@@H]2[C@@H]1[C@]1(N)CS[C@H]21 (gas phase, atoms numbered as in the SMILES, hydrogens last, from a machine-learned potential, ±0.004 eV)

conformer: shape | energy above the lowest (eV)
- 1: C1-C2-O3-C4 -173°; C2-O3-C4-N5 -70°; O3-C4-N5-H23 66°; O3-C4-C6-C7 -171°; C11-C12-N13-H34 -179° | 0.000
- 2: C1-C2-O3-C4 -173°; C2-O3-C4-N5 -72°; O3-C4-N5-H23 -65°; O3-C4-C6-C7 -64°; C11-C12-N13-H34 161° | 0.041
- 3: C1-C2-O3-C4 -87°; C2-O3-C4-N5 -70°; O3-C4-N5-H23 167°; O3-C4-C6-C7 -176°; C11-C12-N13-H34 -177° | 0.084
- 4: C1-C2-O3-C4 69°; C2-O3-C4-N5 -103°; O3-C4-N5-H23 -71°; O3-C4-C6-C7 -64°; C11-C12-N13-H34 162° | 0.111